**Reaction enthalpies from bond strengths (calculated, isolated molecules, 298.15 K, bond dissociation enthalpies in kcal/mol, ±0.5 kcal/mol)**

O=CC=CC(O)[N+](=O)[O-] + chloromethane, CCl → CC(=O)C=CC(O)[N+](=O)[O-] + hydrogen chloride, Cl; broken C-H in O=CC=CC(O)[N+](=O)[O-] 91.0, C-Cl in chloromethane, CCl 83.6; formed C-C in CC(=O)C=CC(O)[N+](=O)[O-] 85.5, H-Cl in hydrogen chloride, Cl 103.0; ΔH 174.6 - 188.5 = -13.9 kcal/mol

C#CC(O)CC(=O)CBr + bromine, BrBr → hydrogen bromide, Br + C#CC(O)C(Br)C(=O)CBr; broken H-C in C#CC(O)CC(=O)CBr 94.8, Br-Br in bromine, BrBr 46.0; formed H-Br in hydrogen bromide, Br 87.2, C-Br in C#CC(O)C(Br)C(=O)CBr 62.3; ΔH 140.8 - 149.5 = -8.7 kcal/mol

C#CCC(=O)CC(O)CC#C + ammonia, N → aminoacetylene, C#CN + C#CCC(O)CC(C)=O; broken C-C in C#CCC(=O)CC(O)CC#C 117.9, N-H in ammonia, N 107.2; formed C-N in aminoacetylene, C#CN 120.8, C-H in C#CCC(O)CC(C)=O 97.2; ΔH 225.1 - 218.0 = 7.1 kcal/mol

C#CCC(O)CC(=O)COC(C)=O + bromine, BrBr → CC(=O)OCC(=O)Br + C#CCC(O)CBr; broken C-C in C#CCC(O)CC(=O)COC(C)=O 87.7, Br-Br in bromine, BrBr 46.0; formed C-Br in CC(=O)OCC(=O)Br 69.4, C-Br in C#CCC(O)CBr 72.2; ΔH 133.7 - 141.6 = -7.9 kcal/mol